Relaxed molecules: calculated positions (Å); atoms in the order of the SMILES, hydrogens last

C=CCCCC[Si](C)(C)C:

Angles: C1–C2–C3 125°, C2–C3–C4 113°, C3–C4–C5 113°, C4–C5–C6 113°, C5–C6–Si7 115°, C6–Si7–C8 110°, C6–Si7–C9 110°, C6–Si7–C10 109°, C8–Si7–C9 109°, C8–Si7–C10 110°, C9–Si7–C10 110°

Positions:
C1 -1.042 1.187 -5.063
C2 -1.288 1.585 -3.816
C3 -0.353 1.403 -2.663
C4 -0.937 0.510 -1.571
C5 -0.002 0.341 -0.382
C6 -0.578 -0.559 0.711
Si7 0.537 -0.822 2.196
C8 0.908 0.823 3.005
C9 2.139 -1.619 1.648
C10 -0.336 -1.945 3.410
H11 -1.763 1.330 -5.854
H12 -0.109 0.705 -5.323
H13 -2.239 2.059 -3.592
H14 0.589 0.981 -3.021
H15 -0.119 2.380 -2.228
H16 -1.168 -0.471 -1.995
H17 -1.887 0.929 -1.228
H18 0.949 -0.069 -0.737
H19 0.229 1.328 0.031
H20 -1.529 -0.142 1.062
H21 -0.821 -1.539 0.286
H22 1.526 0.693 3.894
H23 1.442 1.487 2.325
H24 -0.011 1.327 3.311
H25 1.952 -2.569 1.145
H26 2.789 -1.816 2.501
H27 2.686 -0.978 0.957
H28 0.276 -2.130 4.294
H29 -0.562 -2.909 2.953
H30 -1.278 -1.507 3.743

COP(=O)(OC)[C@@H]1CCC[C@@H](SC)C1:

Angles: C1–O2–P3 118°, O2–P3–O4 113°, O2–P3–O5 101°, O2–P3–C7 106°, O4–P3–O5 116°, O4–P3–C7 115°, O5–P3–C7 103°, P3–O5–C6 118°, P3–C7–C8 111°, P3–C7–C14 113°, C8–C7–C14 111°, C7–C8–C9 110°, C8–C9–C10 111°, C9–C10–C11 112°, C10–C11–S12 109°, C10–C11–C14 110°, S12–C11–C14 113°, C11–S12–C13 100°, C7–C14–C11 111°

Positions:
C1 3.233 0.949 -0.334
O2 2.379 0.390 0.671
P3 1.054 1.184 1.064
O4 1.224 2.639 1.058
O5 0.696 0.528 2.455
C6 1.435 0.941 3.612
C7 -0.237 0.559 -0.005
C8 -1.573 1.261 0.261
C9 -2.633 0.779 -0.725
C10 -2.779 -0.740 -0.680
C11 -1.452 -1.460 -0.917
S12 -0.973 -1.241 -2.660
C13 0.393 -2.410 -2.753
C14 -0.390 -0.961 0.063
H15 3.368 2.014 -0.164
H16 4.183 0.429 -0.260
H17 2.807 0.785 -1.324
H18 0.908 0.544 4.473
H19 1.476 2.025 3.663
H20 2.442 0.531 3.573
H21 0.097 0.827 -1.015
H22 -1.894 1.034 1.282
H23 -1.442 2.340 0.195
H24 -3.592 1.244 -0.497
H25 -2.358 1.093 -1.734
H26 -3.518 -1.078 -1.407
H27 -3.139 -1.033 0.311
H28 -1.595 -2.532 -0.775
H29 1.248 -2.082 -2.164
H30 0.074 -3.396 -2.421
H31 0.688 -2.466 -3.798
H32 0.567 -1.452 -0.120
H33 -0.699 -1.243 1.074

CC#C[C@@H](O)/C=C/C(=O)[Si](C)(C)C:

Angles: C1–C2–C3 179°, C2–C3–C4 178°, C3–C4–O5 112°, C3–C4–C6 113°, O5–C4–C6 110°, C4–C6–C7 126°, C6–C7–C8 123°, C7–C8–O9 118°, C7–C8–Si10 124°, O9–C8–Si10 117°, C8–Si10–C11 110°, C8–Si10–C12 105°, C8–Si10–C13 110°, C11–Si10–C12 110°, C11–Si10–C13 111°, C12–Si10–C13 110°

Positions:
C1 4.882 1.593 -1.751
C2 3.572 1.818 -1.149
C3 2.494 2.007 -0.642
C4 1.170 2.244 -0.063
O5 0.418 3.190 -0.820
C6 0.363 0.985 0.114
C7 0.771 -0.256 -0.167
C8 -0.087 -1.450 0.011
O9 0.380 -2.550 -0.272
Si10 -1.904 -1.402 0.662
C11 -2.968 -0.368 -0.476
C12 -2.474 -3.169 0.650
C13 -1.932 -0.718 2.402
H14 5.494 2.489 -1.688
H15 5.403 0.786 -1.238
H16 4.780 1.318 -2.799
H17 1.290 2.715 0.915
H18 0.414 2.885 -1.732
H19 -0.638 1.166 0.490
H20 1.770 -0.440 -0.547
H21 -4.012 -0.430 -0.168
H22 -2.683 0.684 -0.480
H23 -2.903 -0.735 -1.502
H24 -3.499 -3.246 1.017
H25 -2.435 -3.581 -0.358
H26 -1.834 -3.786 1.280
H27 -1.626 0.326 2.448
H28 -2.941 -0.787 2.815
H29 -1.268 -1.291 3.051

C=CCOC(=O)/C=C\S:

Angles: C1–C2–C3 123°, C2–C3–O4 112°, C3–O4–C5 115°, O4–C5–O6 123°, O4–C5–C7 111°, O6–C5–C7 126°, C5–C7–C8 125°, C7–C8–S9 130°

Positions:
C1 0.393 0.478 -3.345
C2 0.635 0.336 -2.044
C3 0.130 1.298 -1.022
O4 -0.753 0.657 -0.076
C5 -0.146 -0.030 0.904
O6 1.064 -0.132 0.986
C7 -1.129 -0.604 1.822
C8 -0.829 -1.325 2.918
S9 0.709 -1.792 3.559
H10 0.793 -0.215 -4.071
H11 -0.207 1.298 -3.717
H12 1.237 -0.485 -1.677
H13 -0.476 2.072 -1.483
H14 0.953 1.748 -0.469
H15 -2.166 -0.415 1.592
H16 -1.646 -1.691 3.525
H17 1.436 -1.201 2.598

CS/C=C/N(C)C[SiH3]:

Angles: C1–S2–C3 100°, S2–C3–C4 120°, C3–C4–N5 127°, C4–N5–C6 118°, C4–N5–C7 117°, C6–N5–C7 116°, N5–C7–Si8 115°

Positions:
C1 -3.247 -0.011 -1.873
S2 -1.731 -0.693 -2.581
C3 -0.531 0.121 -1.595
C4 0.276 -0.594 -0.788
N5 1.378 -0.131 -0.109
C6 1.624 1.292 -0.121
C7 1.745 -0.842 1.113
Si8 0.684 -0.445 2.632
H9 -3.246 1.074 -1.946
H10 -4.078 -0.405 -2.453
H11 -3.352 -0.310 -0.833
H12 -0.409 1.187 -1.734
H13 0.095 -1.657 -0.676
H14 1.709 1.636 -1.150
H15 2.562 1.494 0.392
H16 0.826 1.864 0.368
H17 1.680 -1.913 0.915
H18 2.796 -0.635 1.331
H19 0.810 0.980 2.999
H20 1.141 -1.272 3.767
H21 -0.731 -0.740 2.340

[N-]=[N+]=NC(=O)CCO:

Angles: N1–N2–N3 175°, N2–N3–C4 112°, N3–C4–O5 123°, N3–C4–C6 112°, O5–C4–C6 125°, C4–C6–C7 112°, C6–C7–O8 112°

Positions:
N1 1.885 -3.524 -0.001
N2 1.355 -2.628 0.415
N3 0.777 -1.668 0.976
C4 0.314 -0.708 0.039
O5 0.447 -0.830 -1.157
C6 -0.339 0.462 0.716
C7 -0.963 1.417 -0.285
O8 -0.001 2.003 -1.134
H9 -1.080 0.081 1.421
H10 0.426 0.973 1.304
H11 -1.730 0.895 -0.864
H12 -1.444 2.233 0.250
H13 0.352 1.292 -1.677